Calculated enthalpies of homolysis of C=C(C)C1C=CNC=C1 (gas phase, 298.15 K, machine-learned potential, ±0.02 eV)

| bond | radicals formed | enthalpy of homolysis (eV) |
| --- | --- | --- |
| C-H | C=C(C)[C]1C=CNC=C1 + hydrogen atom ([H]) | 2.830 |
| C-C | C=[C]C + [CH]1C=CNC=C1 | 3.064 |
| N-H | C=C(C)C1C=C[N]C=C1 + hydrogen atom ([H]) | 3.543 |
| C-H | [CH2]C(=C)C1C=CNC=C1 + hydrogen atom ([H]) | 3.856 |
| C-C | C=[C]C1C=CNC=C1 + methyl radical ([CH3]) | 4.354 |
| C-H | C=C(C)C1C=[C]NC=C1 + hydrogen atom ([H]) | 4.836 |
| C-H | [CH]=C(C)C1C=CNC=C1 + hydrogen atom ([H]) | 4.849 |
| C-H | C=C(C)C1[C]=CNC=C1 + hydrogen atom ([H]) | 4.910 |